Geometry (calculated, gas phase, Å, at the energy minimum)

49
C16H26N4O3
C 2.5480 1.3152 -1.8352
C -2.0086 1.4923 -0.4090
H -2.6449 0.6345 -0.1803
H -0.2542 0.6759 0.5217
H 1.2312 -1.7813 3.9331
C -2.2405 2.5989 0.6084
H 2.4384 2.7633 -0.2778
C 1.2759 -3.9220 4.0749
H 2.3666 -2.5428 2.8307
H 0.9897 -1.5756 -2.2430
H -3.2957 2.8755 0.6204
H -2.3104 1.8412 -1.3972
O -2.1810 -1.7873 -1.2827
C 1.0426 -0.6046 -1.7419
C 0.3698 -2.5621 2.1674
H 0.2126 2.6084 -1.7632
H -1.9926 2.2397 1.6121
H 1.4148 -4.7825 3.4137
C -0.9985 -0.6459 -3.7398
H 0.3954 3.0620 1.2377
H 2.0704 -3.9383 4.8179
O -1.0396 0.2597 -2.6436
H 1.1131 0.8099 -3.1743
C -0.5384 1.0538 -0.4662
N 1.7723 0.3289 -2.5779
H 1.9660 1.1669 0.2435
N 0.4233 -1.6444 1.1652
C -0.4051 -0.1423 -1.4456
C -0.6390 -1.9357 0.4295
H -1.6073 -0.1901 -4.5152
H -2.1312 -3.4112 0.6292
C 0.3988 2.2462 -0.7452
H -0.6380 -4.0952 4.1326
H 1.5730 -0.7669 -0.8068
C -1.1626 -1.3152 -0.8202
N -0.6668 -3.3915 2.0827
C 1.3718 -2.6359 3.2689
C 1.8771 1.8764 -0.5841
H -1.6648 4.1936 -0.7042
H 0.7232 4.2387 -0.0199
H -1.5146 4.6009 0.9986
H -1.4221 -1.6140 -3.4812
C 0.0912 3.3855 0.2355
H 2.7692 2.1283 -2.5280
C -1.3707 3.7990 0.2729
H 3.5067 0.8715 -1.5565
N -1.2926 -2.9740 0.9719
H 0.0166 -0.7793 -4.1194
O 0.0615 -4.0281 4.7898

Structure: CO[C@@]1(C(=O)c2nc(CCO)n[nH]2)CNCC[C@@H]2CCCC[C@H]21

49
C16H26N4O3
H -1.8152 -1.9123 -1.2753
N -1.0777 -1.2877 -3.1935
H -2.4658 -0.4305 -1.9301
H -0.6972 -2.1394 1.1360
C 0.1593 -1.4577 1.1517
H -0.5781 -3.3509 -3.0385
H -1.9052 5.1492 2.5456
H 0.0995 -2.4619 -4.4054
O -2.4407 3.6907 3.9187
N 0.5938 2.1905 0.4213
H -1.0765 1.0916 -3.3883
H -1.8820 -1.4618 -3.7796
H -2.4118 2.9809 3.2651
C 1.1400 -2.1867 -2.5464
N 0.9609 3.1644 1.2695
H 1.8515 -2.9460 -2.8787
H 1.1060 -4.1147 1.1146
C 2.1528 -2.9657 -0.3583
C -1.3219 0.5904 0.0513
C 1.3419 -2.1147 1.8578
H -1.5350 5.4569 4.2437
C -0.6129 1.7000 0.7519
C -0.1384 -2.3885 -3.3438
N -1.0568 2.3264 1.8318
H 0.5606 4.9754 3.0814
C -0.1345 4.1565 3.2650
O -2.4606 0.3223 0.3525
O 0.2049 0.7253 -1.8015
H 0.0873 2.3682 -2.9699
H -0.1480 -0.5892 1.7349
H 1.5707 -1.2110 -2.7755
H 0.1106 -3.0765 -0.9070
H 1.0536 -2.3979 2.8706
H 1.1399 1.9336 -0.3860
H 1.4190 -0.4359 -0.2420
H -1.3426 2.1222 -1.9527
C -0.5926 1.6202 -2.5713
H 0.1802 3.6466 4.1773
C 0.9273 -2.3549 -1.0402
H 2.9856 -2.2564 -0.4113
C 1.8610 -3.3234 1.0928
H 2.4605 -3.8565 -0.9094
C -0.0645 3.2111 2.1154
H 2.7535 -3.7233 1.5757
C 0.5290 -1.0741 -0.2886
C -1.5483 4.6884 3.4731
C -1.5499 -1.0127 -1.8461
H 2.1440 -1.3764 1.9521
C -0.5376 -0.2040 -1.0105

Structure: CO[C@@]1(C(=O)c2nc(CCO)n[nH]2)CNCC[C@H]2CCCC[C@@H]21

49
C16H26N4O3
H 1.8292 3.0902 0.9607
O 0.9959 1.9366 -1.1979
H 2.3883 2.6135 -2.4754
H 0.1997 1.1708 4.1841
C 0.2358 1.0559 3.1000
H -0.3752 -4.1594 -1.7233
O 1.8628 -5.6039 -1.9291
H 3.4732 -1.7149 0.2426
C -2.6590 -0.3417 0.9260
H 0.7308 -5.3820 -3.5760
H -3.7817 1.4338 1.4184
C 0.4053 -3.6800 -2.3170
C -3.6371 0.7695 0.5616
H 3.0595 2.1497 -0.9003
H -1.6384 1.9210 2.4969
C -1.1802 0.9317 2.5583
H 2.4161 -5.0544 -1.3654
H 2.1011 -4.2727 -3.5004
C 1.5998 -0.9626 -0.3717
C -1.7221 2.1307 -0.3170
C 0.9002 2.5700 1.1804
H 0.7516 0.1033 2.9064
H -1.7657 0.3661 3.2868
H 1.9575 2.0569 2.8126
H -3.7942 2.3925 -0.8593
N 0.6438 -1.4829 -1.1258
C 1.3120 -4.7481 -2.9097
H -3.0246 -0.9075 1.7858
H -1.3362 2.6878 -1.1698
C 0.6963 1.4658 0.1285
H -2.5928 -1.0407 0.0870
C 2.2172 2.6301 -1.4027
H -0.6059 -0.6996 1.3322
C 1.7198 0.3458 0.3295
C 1.1381 -2.7030 -1.4614
H -4.6136 0.3427 0.3279
H -0.0899 -3.1243 -3.1143
H -0.7708 0.3105 -0.8392
N 2.3417 -2.9558 -0.9527
C -0.7579 0.9871 0.0165
N 2.6138 -1.8381 -0.2649
H 2.1512 3.6667 -1.0707
C -1.2501 0.1812 1.2250
N 0.9847 2.2012 2.5887
H -1.8064 2.8320 0.5160
H 0.0998 3.2942 1.0299
H -3.0576 0.9328 -1.5019
C -3.1108 1.5767 -0.6192
O 2.7454 0.5246 0.9634

Structure: CO[C@@]1(C(=O)c2nc(CCO)n[nH]2)CNCC[C@H]2CCCC[C@H]21

33
C10H14N6OS2
N -0.7501 -2.5949 2.6611
S 2.2390 2.5242 -3.8674
H 1.5993 3.3629 -4.6887
H 0.9070 -0.5150 2.2261
N -1.5845 2.0756 -2.7289
N -1.6636 -3.2806 4.5743
C 0.9385 1.1200 -1.9268
C -0.2377 0.7135 -1.2800
C 0.7934 1.9962 -3.0048
O 0.9639 -2.2292 0.3807
H -1.9205 0.6152 2.4679
H -0.6027 3.1121 -4.2077
H 0.8163 -1.4834 -1.4814
H 0.3640 -2.5818 1.0534
H -1.6217 -1.0937 0.8003
C 2.2974 0.6673 -1.4841
H -0.7059 -2.1020 -0.8198
H 2.7123 -0.0695 -2.1752
N -0.1299 -0.1877 -0.1802
C -0.9774 0.4836 1.9342
C 0.2150 -1.5503 -0.5794
C 0.0341 -0.2584 2.8270
H 2.9858 1.5133 -1.4655
H -0.5818 1.4747 1.7175
N -1.2836 -0.1472 0.6644
H 2.2566 0.2209 -0.4940
C -0.4783 2.4374 -3.3690
N -1.3729 -3.5718 3.3683
C -0.5606 -1.5082 3.3779
H -2.3649 0.9526 -1.1838
C -1.4618 1.2287 -1.7050
S -1.1719 -1.7163 4.9458
H 0.3472 0.3918 3.6428

Structure: Cc1c(S)cncc1N(CO)NCCc1nnns1

23
C5H13O4P
H -0.5575 -3.6474 2.1588
C -1.9680 0.8966 2.3810
H -1.9831 0.1719 3.1921
H -1.6237 -3.1124 0.8310
H 1.1968 -1.1295 -0.6525
P -0.6605 -0.5090 0.6505
O -1.8049 -0.7585 -0.2268
C -0.6315 -3.0347 1.2672
H -1.9452 1.9026 2.7843
H 0.0073 0.6084 -1.9781
C 0.8877 -0.1935 -0.1832
H -2.8410 0.7658 1.7459
O -0.3742 -1.6866 1.6781
O -0.7679 0.7381 1.6113
C 2.0041 1.9512 -2.9068
H 1.7254 2.9417 -2.5342
O 2.0331 1.0037 -1.8642
H 0.1140 -3.3581 0.5417
H 3.0031 1.9962 -3.3299
H 1.6404 0.0766 0.5567
H 0.4791 1.8372 -0.7928
H 1.2945 1.6579 -3.6859
C 0.7718 0.8822 -1.2439

Structure: COCCP(=O)(OC)OC

28
C9H13N3O2S
H -1.0598 -3.1412 1.2072
O 1.8703 -0.4679 1.5519
O 0.3261 0.9387 2.9076
H -2.4360 -0.1057 -0.8242
C -1.0940 -3.0591 0.1230
C -1.8085 -0.9832 -0.9832
H 0.9943 -2.3549 0.2466
N -0.5270 -0.2655 0.9504
H -0.3909 4.1848 -0.9322
H -1.3344 0.3305 1.0849
C 0.1102 -2.2480 -0.3751
C -2.3464 -2.2596 -0.3113
C 1.1601 1.8245 0.6230
C 2.4786 2.1428 0.3506
N 1.6607 4.0181 -0.8804
H 3.2911 1.5339 0.7148
N 0.1258 2.5315 0.1770
H 0.3726 -2.5356 -1.3951
C -0.4033 -0.8131 -0.4161
C 2.6733 3.2820 -0.4204
H -2.9555 -2.0088 0.5554
S 0.7586 0.4188 1.6552
H -2.9795 -2.8224 -0.9942
H -1.0894 -4.0696 -0.2800
H -1.7176 -1.1270 -2.0599
H 3.6690 3.6142 -0.6826
H 0.2142 -0.1574 -1.0351
C 0.4373 3.5993 -0.5578

Structure: O=S(=O)(NC1CCCC1)c1ccncn1